Electron affinities of radicals (computed, isolated molecules, 298.15 K, from a machine-learned potential, ±0.5 kcal/mol)

radical,anion,electron affinity (kcal/mol)
Cc1cc([NH])cc(Br)c1,Cc1cc([NH-])cc(Br)c1,46.1
Cc1cc(F)cc(C[O])c1,Cc1cc(F)cc(C[O-])c1,52.6
[CH2]S(=O)(=O)c1cc(C)cc(C)c1,[CH2-]S(=O)(=O)c1cc(C)cc(C)c1,53.2
Cc1cc(C[O])cc(C(F)(F)F)c1,Cc1cc(C[O-])cc(C(F)(F)F)c1,56.1
[CH2]S(=O)(=O)c1cc(C)cc(F)c1,[CH2-]S(=O)(=O)c1cc(C)cc(F)c1,57.7
[CH2]S(=O)(=O)c1cc(C)cc(Br)c1,[CH2-]S(=O)(=O)c1cc(C)cc(Br)c1,58.9